Computed conformers (gas phase, atoms numbered as in the SMILES, hydrogens last, machine-learned potential, ±0.4 kJ/mol)

CN[C@@H](CO)Nc1nc(Cl)c([C@H](CCO)Sc2cncnc2)s1

| conformer | shape | energy above the lowest (kJ/mol) |
| --- | --- | --- |
| 1 | C1-N2-C3-C4 -73°; N2-C3-C4-O5 177°; C3-C4-O5-H31 73°; N2-C3-N6-C7 70°; C3-N6-C7-N8 -15° | 0.00 |
| 2 | C1-N2-C3-C4 177°; N2-C3-C4-O5 -177°; C3-C4-O5-H31 -58°; N2-C3-N6-C7 -44°; C3-N6-C7-N8 -17° | 0.06 |
| 3 | C1-N2-C3-C4 79°; N2-C3-C4-O5 -148°; C3-C4-O5-H31 -57°; N2-C3-N6-C7 170°; C3-N6-C7-N8 20°; hydrogen bond O5-H···N8 1.92 Å | 2.74 |
| 4 | C1-N2-C3-C4 75°; N2-C3-C4-O5 180°; C3-C4-O5-H31 -177°; N2-C3-N6-C7 66°; C3-N6-C7-N8 152° | 4.95 |
| 5 | C1-N2-C3-C4 156°; N2-C3-C4-O5 170°; C3-C4-O5-H31 31°; N2-C3-N6-C7 155°; C3-N6-C7-N8 1°; hydrogen bond O5-H···N8 2.12 Å | 5.01 |

C[C@@H](C[C@@H]1CCSC1)C[C@@H]1Cc2onnc2C[C@H]1N

| conformer | shape | energy above the lowest (kJ/mol) |
| --- | --- | --- |
| 1 | C1-C2-C3-C4 -69°; C2-C3-C4-C5 -68°; C1-C2-C9-C10 56°; C2-C9-C10-C11 178°; C17-C18-N19-H41 50° | 0.00 |
| 2 | C1-C2-C3-C4 -56°; C2-C3-C4-C5 -59°; C1-C2-C9-C10 177°; C2-C9-C10-C11 -54°; C17-C18-N19-H41 68° | 0.79 |
| 3 | C1-C2-C3-C4 -176°; C2-C3-C4-C5 -175°; C1-C2-C9-C10 140°; C2-C9-C10-C11 -75°; C17-C18-N19-H41 -176° | 2.69 |
| 4 | C1-C2-C3-C4 -145°; C2-C3-C4-C5 -177°; C1-C2-C9-C10 176°; C2-C9-C10-C11 -60°; C17-C18-N19-H41 -46° | 5.00 |
| 5 | C1-C2-C3-C4 -179°; C2-C3-C4-C5 175°; C1-C2-C9-C10 56°; C2-C9-C10-C11 -150°; C17-C18-N19-H41 -49° | 6.28 |

C[C@@H](C[C@@H]1CCSC1)C[C@H]1Cc2onnc2C[C@@H]1N

| conformer | shape | energy above the lowest (kJ/mol) |
| --- | --- | --- |
| 1 | C1-C2-C3-C4 -177°; C2-C3-C4-C5 175°; C1-C2-C9-C10 58°; C2-C9-C10-C11 54°; C17-C18-N19-H41 165° | 0.00 |
| 2 | C1-C2-C3-C4 -56°; C2-C3-C4-C5 -59°; C1-C2-C9-C10 179°; C2-C9-C10-C11 -179°; C17-C18-N19-H41 68° | 1.50 |
| 3 | C1-C2-C3-C4 -56°; C2-C3-C4-C5 -58°; C1-C2-C9-C10 76°; C2-C9-C10-C11 78°; C17-C18-N19-H41 176° | 3.03 |
| 4 | C1-C2-C3-C4 -56°; C2-C3-C4-C5 -60°; C1-C2-C9-C10 179°; C2-C9-C10-C11 -178°; C17-C18-N19-H41 -57° | 4.43 |
| 5 | C1-C2-C3-C4 179°; C2-C3-C4-C5 177°; C1-C2-C9-C10 -64°; C2-C9-C10-C11 92°; C17-C18-N19-H41 175° | 8.13 |

C[C@@H](C[C@@H]1CCSC1)C[C@H]1Cc2onnc2C[C@H]1N

| conformer | shape | energy above the lowest (kJ/mol) |
| --- | --- | --- |
| 1 | C1-C2-C3-C4 -177°; C2-C3-C4-C5 175°; C1-C2-C9-C10 57°; C2-C9-C10-C11 57°; C17-C18-N19-H41 178° | 0.00 |
| 2 | C1-C2-C3-C4 -59°; C2-C3-C4-C5 -58°; C1-C2-C9-C10 60°; C2-C9-C10-C11 57°; C17-C18-N19-H41 178° | 1.59 |
| 3 | C1-C2-C3-C4 -178°; C2-C3-C4-C5 175°; C1-C2-C9-C10 54°; C2-C9-C10-C11 59°; C17-C18-N19-H41 -178° | 1.96 |
| 4 | C1-C2-C3-C4 -148°; C2-C3-C4-C5 -63°; C1-C2-C9-C10 76°; C2-C9-C10-C11 75°; C17-C18-N19-H41 -54° | 3.61 |
| 5 | C1-C2-C3-C4 -58°; C2-C3-C4-C5 -60°; C1-C2-C9-C10 175°; C2-C9-C10-C11 98°; C17-C18-N19-H41 -53° | 4.11 |

CC(C)(c1n[nH]nc1O)c1[nH]c(C(N)=O)c(Cl)c1N

| conformer | shape | energy above the lowest (kJ/mol) |
| --- | --- | --- |
| 1 | C1-C2-C4-N5 -5°; N7-C8-O9-H27 -162°; C1-C2-C10-N11 22°; N11-C12-C13-N14 180°; C12-C13-N14-H29 -3° | 0.00 |
| 2 | C1-C2-C4-N5 14°; N7-C8-O9-H27 2°; C1-C2-C10-N11 120°; N11-C12-C13-N14 -180°; C12-C13-N14-H29 178° | 8.74 |

C1C[C@@H]2CC[C@H]3CCN[C@@]23C1

| conformer | shape | energy above the lowest (kJ/mol) |
| --- | --- | --- |
| 1 | differs in other angles | 0.00 |
| 2 | differs in other angles | 3.75 |
| 3 | differs in other angles | 9.38 |